# Calculated electron affinities of radicals (isolated molecules, 298.15 K, from a machine-learned potential, ±2 kJ/mol)

radical	anion	electron affinity (kJ/mol)
N[C](C(=O)O)c1ccc(N)cc1	Nc1ccc([C-](N)C(=O)O)cc1	130.8
[NH]c1ccc(C(N)C(=O)O)cc1	[NH-]c1ccc(C(N)C(=O)O)cc1	199.7
[C]#CCC=CC(=O)OCC1CCC1	[C-]#CCC=CC(=O)OCC1CCC1	309.4
Nc1ccc(C(N)C([O])=O)cc1	Nc1ccc(C(N)C(=O)[O-])cc1	350.3
[O]c1ncc(C(=O)O)cn1	O=C(O)c1cnc([O-])nc1	377.2
[O]C(=O)c1cnc(O)nc1	O=C([O-])c1cnc(O)nc1	391.5